Electron affinities of radicals, calculated (isolated molecules, 298.15 K, from a machine-learned potential, ±0.03 eV)

| radical | anion | electron affinity (eV) |
| --- | --- | --- |
| [CH2]C(=O)ONCc1ccc(C(F)(F)F)cc1 | [CH2-]C(=O)ONCc1ccc(C(F)(F)F)cc1 | 2.327 |
| CC(=O)O[N]Cc1ccc(C(F)(F)F)cc1 | CC(=O)O[N-]Cc1ccc(C(F)(F)F)cc1 | 1.783 |